Vibrations of C#CCCCC(C)C, C8H14 (computed, isolated molecules, harmonic)

Vibrational wavenumbers, cm⁻¹: 40, 71, 126, 170, 204, 233, 258, 303, 339, 374, 430, 439, 553, 640, 648, 760, 829, 876, 878, 930, 972, 976, 1006, 1037, 1091, 1146, 1154, 1205, 1235, 1252, 1310, 1328, 1365, 1368, 1380, 1406, 1411, 1423, 1484, 1485, 1496, 1501, 1505, 1512, 1519, 2174, 3002, 3014, 3025, 3028, 3038, 3041, 3059, 3084, 3092, 3096, 3101, 3110, 3115, 3466
Zero-point energy: 124.5 kcal/mol
Entropy at 298.15 K (vibrations below 60 cm^-1 counted as 60): 406.7 J/(mol K)
Rotational constants (GHz): 3.913, 0.924, 0.791